**Car of single atoms of C and F, C13F12, calculated**

Start (Å):
F (-2.94, -0.02, 0.05); C (-1.77, -0.01, 0.04); C (-0.60, 0.04, -0.10); F (0.75, 0.03, -0.04); C (1.94, -0.02, -0.06); C (3.20, -0.01, 0.06); C (4.38, 0.25, -0.04); F (4.27, 1.59, 0.07); F (3.31, 1.83, -0.01); F (2.04, 1.78, -0.10); C (1.48, 2.90, 0.03); F (0.58, 3.43, 0.01); C (-0.71, 3.47, 0.03); F (-1.83, 3.18, -0.03); C (-2.46, 1.97, 0.06); F (-3.54, 1.74, -0.10); C (-4.29, 1.21, 0.02); F (-1.39, -1.34, -0.12); C (-3.75, -1.21, 0.08); F (-3.20, -2.39, 0.08); C (-1.95, -2.26, -0.03); C (3.71, -1.31, -0.18); C (1.41, -1.28, -0.01); F (1.93, -2.40, -0.03); F (3.09, -2.36, -0.07)

Relaxed: C8F5, C2F2, CF2, F2, CF and C
Energy released: 3043 kcal/mol, ±2%

Relaxed positions (Å):
F -2.70 -1.10 2.09
C -2.04 -0.37 1.26
C -0.78 -0.15 0.60
F 0.85 1.28 -1.12
C 1.37 0.21 -0.51
C 2.70 -0.12 -0.76
C 3.93 0.22 -1.50
F 6.45 2.59 -0.23
F 5.13 3.03 -0.00
F 2.42 3.73 0.13
C 2.54 4.99 -0.16
F 1.35 5.49 0.03
C -0.94 3.93 0.15
F -2.51 1.61 -0.22
C -1.97 0.63 0.41
F -5.15 0.40 -1.04
C -4.96 -0.80 -0.61
F -1.41 -3.16 -0.25
C -4.77 -1.89 -0.20
F -4.59 -3.10 0.20
C -0.98 -3.87 0.72
C 3.81 -0.85 -0.64
C 0.51 -0.47 0.35
F 1.02 -1.54 0.99
F 4.38 -1.89 -0.09

Heated to 2200 K, 1.5 ps at each temperature: C10F7, C2F2, F2 (fluorine) and CF

---

**Cube of single atoms of Mg and O, Mg17O2**

Start (Å):
Mg (-0.05, 0.12, -0.03); Mg (1.95, -0.02, 0.04); Mg (3.67, -0.01, 0.03); Mg (3.72, 1.60, 0.04); Mg (3.78, 3.39, -0.01); Mg (2.46, 3.87, 0.07); Mg (0.63, 3.85, -0.02); Mg (0.11, 2.56, -0.08); Mg (0.02, -0.15, 2.73); Mg (2.60, -0.03, 3.83); Mg (3.78, 0.63, 3.88); Mg (3.81, 2.47, 3.90); Mg (3.45, 3.86, 3.78); Mg (1.62, 3.72, 3.86); Mg (-0.00, 3.62, 3.85); Mg (-0.04, 1.92, 3.90); O (3.82, -0.04, 1.91); Mg (3.85, 3.89, 1.98); O (0.01, 3.90, 1.89)

Relaxed: Mg17O2
Energy released: 9436 kJ/mol, ±2%

Heated to 2200 K, 1.5 ps at each temperature: Mg10O2 and 7 Mg

---

**Tree of single atoms of N, N12**

Start (Å):
N (-0.01, 0.09, 0.06); N (0.08, 1.19, -0.01); N (-0.13, 2.49, 0.01); N (-0.06, 3.67, -0.00); N (-0.04, 4.77, 0.00); N (0.03, 6.00, -0.00); N (-2.51, 2.62, -0.07); N (-1.28, 2.20, -0.01); N (1.30, 2.17, -0.06); N (2.52, 2.59, 0.03); N (-1.69, 4.77, -0.02); N (1.62, 4.70, -0.00)

Relaxed: 5 N2 and 2 N
Energy released: 811 kcal/mol, ±2%

Relaxed positions (Å):
N (0.59, -4.33, 0.10); N (0.76, -3.27, -0.10); N (0.51, 4.07, -0.00); N (0.95, 5.07, -0.12); N (-2.06, 6.75, 0.24); N (-1.57, 7.73, 0.18); N (-6.17, 1.72, -0.12); N (-5.08, 1.83, -0.02); N (6.60, 1.61, -0.28); N (7.59, 2.04, -0.09); N (-7.92, 7.13, 0.03); N (5.62, 6.92, 0.10)